Electron affinities of radicals (computed, gas phase, 298.15 K, from a machine-learned potential, ±2 kJ/mol):

radical,anion,electron affinity (kJ/mol)
CN(C)NC(=S)N[NH],CN(C)NC(=S)N[NH-],130.9
CN(C)[N]C(=S)NN,CN(C)[N-]C(=S)NN,218.7
CN(C)[N]C(=S)NCF,CN(C)[N-]C(=S)NCF,231.1
CC[N]C(=S)NCF,CC[N-]C(=S)NCF,294.6
CN(C)NC(=S)[N]CF,CN(C)NC(=S)[N-]CF,296.8
CCNC(=S)[N]CF,CCNC(=S)[N-]CF,306.4
CCNC(=S)[N]C(=O)O,CCNC(=S)[N-]C(=O)O,316.8
CC[N]C(=S)NC(=O)O,CC[N-]C(=S)NC(=O)O,369.8
CCNC(=S)NC([O])=O,CCNC(=S)NC(=O)[O-],387.4